**Bond strengths, computed (gas phase, 298.15 K, some bonds left out, ±0.5 kcal/mol)**

COC(=O)CC(C)F:

bond	radicals formed	bond dissociation enthalpy (kcal/mol)
C-F	C[CH]CC(=O)OC + fluorine atom, [F]	114.8
C-H	[CH2]C(F)CC(=O)OC + hydrogen atom, [H]	103.3
C-O	methoxy radical, C[O] + CC(F)C[C]=O	100.9
C-H	[CH2]OC(=O)CC(C)F + hydrogen atom, [H]	99.6
C-H	COC(=O)C[C](C)F + hydrogen atom, [H]	99.0
C-H	COC(=O)[CH]C(C)F + hydrogen atom, [H]	96.0
C-C	CO[C]=O + [CH2]C(C)F	94.5
C-C	COC(=O)C[CH]F + methyl radical, [CH3]	93.3
C-O	methyl radical, [CH3] + CC(F)CC([O])=O	88.7
C-C	[CH2]C(=O)OC + C[CH]F	87.2

N#CCc1ccon1:

bond	radicals formed	bond dissociation enthalpy (kcal/mol)
C-H	N#CCc1[c]con1 + hydrogen atom, [H]	122.3
C-H	N#CCc1c[c]on1 + hydrogen atom, [H]	119.2
C-C	[C]#N + [CH2]c1ccon1	109.3
C-C	[CH2]C#N + [c]1ccon1	99.9
C-H	N#C[CH]c1ccon1 + hydrogen atom, [H]	85.6

O=C1CC(O)CN1O:

bond	radicals formed	bond dissociation enthalpy (kcal/mol)
O-H	[O]C1CC(=O)N(O)C1 + hydrogen atom, [H]	107.2
C-H	O=C1C[C](O)CN1O + hydrogen atom, [H]	96.1
C-H	O=C1[CH]C(O)CN1O + hydrogen atom, [H]	95.7
C-O	O=C1C[CH]CN1O + hydroxyl radical, [OH]	94.2
C-H	O=C1CC(O)[CH]N1O + hydrogen atom, [H]	93.2
O-H	[O]N1CC(O)CC1=O + hydrogen atom, [H]	80.3
N-O	O=C1CC(O)C[N]1 + hydroxyl radical, [OH]	69.7

CCCC=CN(C)C:

bond	radicals formed	bond dissociation enthalpy (kcal/mol)
C-H	CCC[C]=CN(C)C + hydrogen atom, [H]	109.5
C-H	CCCC=[C]N(C)C + hydrogen atom, [H]	106.4
C-H	[CH2]CCC=CN(C)C + hydrogen atom, [H]	101.3
C-C	[CH2]CC + [CH]=CN(C)C	100.9
C-H	C[CH]CC=CN(C)C + hydrogen atom, [H]	98.8
C-N	[CH]=CCCC + C[N]C	94.9
C-H	[CH2]N(C)C=CCCC + hydrogen atom, [H]	90.8
C-C	methyl radical, [CH3] + [CH2]CC=CN(C)C	89.5
C-H	CC[CH]C=CN(C)C + hydrogen atom, [H]	83.6
C-C	ethyl radical, [CH2]C + [CH2]C=CN(C)C	72.1
C-N	CCCC=C[N]C + methyl radical, [CH3]	67.0

NC(=O)c1nc(O)co1:

bond	radicals formed	bond dissociation enthalpy (kcal/mol)
C-H	NC(=O)c1nc(O)[c]o1 + hydrogen atom, [H]	123.6
C-O	NC(=O)c1n[c]co1 + hydroxyl radical, [OH]	117.7
N-H	[NH]C(=O)c1nc(O)co1 + hydrogen atom, [H]	115.6
C-C	N[C]=O + Oc1co[c]n1	107.2
C-N	amino radical, [NH2] + O=[C]c1nc(O)co1	103.0
O-H	NC(=O)c1nc([O])co1 + hydrogen atom, [H]	84.0

C#CCN(C)C(C)=O:

bond	radicals formed	bond dissociation enthalpy (kcal/mol)
C-H	[C]#CCN(C)C(C)=O + hydrogen atom, [H]	132.9
C-C	[C]#C + [CH2]N(C)C(C)=O	114.6
C-H	C#CCN(C)C([CH2])=O + hydrogen atom, [H]	99.0
C-H	C#CCN([CH2])C(C)=O + hydrogen atom, [H]	92.9
C-N	C#CC[N]C + acetyl radical, C[C]=O	91.0
C-N	C#CC[N]C(C)=O + methyl radical, [CH3]	89.9
C-C	C#CCN(C)[C]=O + methyl radical, [CH3]	86.4
C-H	C#C[CH]N(C)C(C)=O + hydrogen atom, [H]	81.1
C-N	C#C[CH2] + C[N]C(C)=O	76.4

O=C(O)CCC(=O)Br:

bond	radicals formed	bond dissociation enthalpy (kcal/mol)
O-H	[O]C(=O)CCC(=O)Br + hydrogen atom, [H]	111.2
C-O	O=[C]CCC(=O)Br + hydroxyl radical, [OH]	110.5
C-H	O=C(O)[CH]CC(=O)Br + hydrogen atom, [H]	96.2
C-H	O=C(Br)[CH]CC(=O)O + hydrogen atom, [H]	94.5
C-C	O=[C]O + [CH2]CC(=O)Br	93.4
C-C	[CH2]C(=O)O + [CH2]C(=O)Br	82.4
C-Br	O=[C]CCC(=O)O + bromine atom, [Br]	70.0